Computed forces (±0.9 kJ/mol/Å), one bond to hydrogen stretched or pressed. Atoms in the order of the SMILES, hydrogens last

| molecule | bond | relaxed length (Å) | length (Å) | force on H, away from its neighbour (kJ/mol/Å) | energy above the relaxed shape (kJ/mol) |
| --- | --- | --- | --- | --- | --- |
| OB(O)CCCOc1ccccc1 | C5–H19 | 1.092 | 1.004 | 356.4 | 14.4 |